**Conformers (computed, isolated molecules, atoms numbered as in the SMILES, hydrogens last, from a machine-learned potential, ±0.004 eV)**

**CC(C)[C@H]1[C@H](C#N)C(Cl)(Cl)[C@@]2(C)CSC[C@H]12**

conformer,shape,ΔE (eV)
1,C1-C2-C4-C5 -174°,0.000
2,C1-C2-C4-C5 -71°,0.027

**CC(C)[C@H]1[C@H](C#N)C(Cl)(Cl)[C@@]2(C)CSC[C@@H]12**

conformer,shape,ΔE (eV)
1,C1-C2-C4-C5 43°,0.000
2,C1-C2-C4-C5 -51°,0.035
3,C1-C2-C4-C5 180°,0.091
4,C1-C2-C4-C5 165°,0.110
5,C1-C2-C4-C5 172°,0.240

**CSc1cccc(C)c1**

conformer,shape,ΔE (eV)
1,C1-S2-C3-C4 -58°,0.000
2,C1-S2-C3-C4 -58°,0.001
3,C1-S2-C3-C4 126°,0.002